Geometry of COc1cccnc1F, C6H6FNO (computed, gas phase, Å, at the energy minimum)

Rotational constants (GHz): 2.639, 1.600, 1.002

15
COc1cccnc1F C6H6FNO
C 0.1974 -1.3099 -2.0841
C -0.6498 -0.5448 0.0210
H -1.3755 -0.6022 0.8175
C 0.3834 0.3742 0.0650
O 0.6194 1.2729 1.0432
H -0.2838 0.3016 2.6393
C -0.2892 1.2666 2.1302
H -1.5362 -2.1306 -1.1405
C -0.7407 -1.4033 -1.0796
H 0.0557 2.0378 2.8092
H 0.1617 -1.9531 -2.9512
N 1.2067 -0.4199 -2.0500
C 1.2762 0.3678 -1.0217
H -1.3015 1.4984 1.7955
F 2.2763 1.2444 -0.9937